**Bond dissociation enthalpy by substituent, calculated (gas phase, 298.15 K, from a machine-learned potential, ±0.02 eV)**

{"substituent": "isopropyl", "molecule": "isopropylcyclohexane (CC(C)C1CCCCC1)", "product": "CC(C)C1C[CH]CCC1 + [H]", "bond_dissociation_enthalpy_ev": 4.281}
{"substituent": "amino", "molecule": "aminocyclohexane (NC1CCCCC1)", "product": "NC1C[CH]CCC1 + [H]", "bond_dissociation_enthalpy_ev": 4.291}
{"substituent": "propargyl", "molecule": "propargylcyclohexane (C#CCC1CCCCC1)", "product": "C#CCC1C[CH]CCC1 + [H]", "bond_dissociation_enthalpy_ev": 4.292}
{"substituent": "methylthio", "molecule": "methylthiocyclohexane (CSC1CCCCC1)", "product": "CSC1C[CH]CCC1 + [H]", "bond_dissociation_enthalpy_ev": 4.293}
{"substituent": "formyl", "molecule": "formylcyclohexane (O=CC1CCCCC1)", "product": "O=CC1C[CH]CCC1 + [H]", "bond_dissociation_enthalpy_ev": 4.295}
{"substituent": "4-nitrophenyl", "molecule": "(4-nitrophenyl)cyclohexane (O=[N+]([O-])c1ccc(C2CCCCC2)cc1)", "product": "O=[N+]([O-])c1ccc(C2C[CH]CCC2)cc1 + [H]", "bond_dissociation_enthalpy_ev": 4.295}
{"substituent": "dihydroxyboryl", "molecule": "dihydroxyborylcyclohexane (OB(O)C1CCCCC1)", "product": "OB(O)C1C[CH]CCC1 + [H]", "bond_dissociation_enthalpy_ev": 4.297}
{"substituent": "carboxymethyl", "molecule": "carboxymethylcyclohexane (O=C(O)CC1CCCCC1)", "product": "O=C(O)CC1C[CH]CCC1 + [H]", "bond_dissociation_enthalpy_ev": 4.298}
{"substituent": "acetoxy", "molecule": "acetoxycyclohexane (CC(=O)OC1CCCCC1)", "product": "CC(=O)OC1C[CH]CCC1 + [H]", "bond_dissociation_enthalpy_ev": 4.298}
{"substituent": "cyanomethyl", "molecule": "cyanomethylcyclohexane (N#CCC1CCCCC1)", "product": "N#CCC1C[CH]CCC1 + [H]", "bond_dissociation_enthalpy_ev": 4.299}
{"substituent": "methylsulfonyl", "molecule": "methylsulfonylcyclohexane (CS(=O)(=O)C1CCCCC1)", "product": "CS(=O)(=O)C1C[CH]CCC1 + [H]", "bond_dissociation_enthalpy_ev": 4.301}
{"substituent": "methylsulfinyl", "molecule": "methylsulfinylcyclohexane (CS(=O)C1CCCCC1)", "product": "CS(=O)C1C[CH]CCC1 + [H]", "bond_dissociation_enthalpy_ev": 4.303}

{"substituent": "fluoro", "molecule": "CCc1cccc2cc(F)[nH]c12", "product": "CCc1cccc2c1[N]C(F)=C2 + [H]", "bond_dissociation_enthalpy_ev": 3.690}
{"substituent": "cyclopropyl", "molecule": "CCc1cccc2cc(C3CC3)[nH]c12", "product": "CCc1cccc2c1[N]C(C1CC1)=C2 + [H]", "bond_dissociation_enthalpy_ev": 3.833}
{"substituent": "chloro", "molecule": "CCc1cccc2cc(Cl)[nH]c12", "product": "CCc1cccc2c1[N]C(Cl)=C2 + [H]", "bond_dissociation_enthalpy_ev": 3.834}
{"substituent": "tert-butyl", "molecule": "CCc1cccc2cc(C(C)(C)C)[nH]c12", "product": "CCc1cccc2c1[N]C(C(C)(C)C)=C2 + [H]", "bond_dissociation_enthalpy_ev": 3.899}
{"substituent": "isopropyl", "molecule": "CCc1cccc2cc(C(C)C)[nH]c12", "product": "CCc1cccc2c1[N]C(C(C)C)=C2 + [H]", "bond_dissociation_enthalpy_ev": 3.905}
{"substituent": "vinyl", "molecule": "C=Cc1cc2cccc(CC)c2[nH]1", "product": "C=CC1=Cc2cccc(CC)c2[N]1 + [H]", "bond_dissociation_enthalpy_ev": 3.926}
{"substituent": "H", "molecule": "CCc1cccc2cc[nH]c12", "product": "CCc1cccc2c1[N]C=C2 + [H]", "bond_dissociation_enthalpy_ev": 3.960}
{"substituent": "hydroxymethyl", "molecule": "CCc1cccc2cc(CO)[nH]c12", "product": "CCc1cccc2c1[N]C(CO)=C2 + [H]", "bond_dissociation_enthalpy_ev": 3.961}
{"substituent": "aminomethyl", "molecule": "CCc1cccc2cc(CN)[nH]c12", "product": "CCc1cccc2c1[N]C(CN)=C2 + [H]", "bond_dissociation_enthalpy_ev": 3.975}
{"substituent": "carboxy", "molecule": "CCc1cccc2cc(C(=O)O)[nH]c12", "product": "CCc1cccc2c1[N]C(C(=O)O)=C2 + [H]", "bond_dissociation_enthalpy_ev": 4.050}
{"substituent": "formyl", "molecule": "CCc1cccc2cc(C=O)[nH]c12", "product": "CCc1cccc2c1[N]C(C=O)=C2 + [H]", "bond_dissociation_enthalpy_ev": 4.093}
{"substituent": "methoxycarbonyl", "molecule": "CCc1cccc2cc(C(=O)OC)[nH]c12", "product": "CCc1cccc2c1[N]C(C(=O)OC)=C2 + [H]", "bond_dissociation_enthalpy_ev": 4.140}

{"substituent": "4-cyanophenyl", "molecule": "N#Cc1ccc(CC(=O)NCB(O)O)cc1", "product": "[CH2]c1ccc(C#N)cc1 + O=[C]NCB(O)O", "bond_dissociation_enthalpy_ev": 3.337}
{"substituent": "4-fluorophenyl", "molecule": "O=C(Cc1ccc(F)cc1)NCB(O)O", "product": "O=[C]NCB(O)O + [CH2]c1ccc(F)cc1", "bond_dissociation_enthalpy_ev": 3.347}
{"substituent": "4-methoxyphenyl", "molecule": "COc1ccc(CC(=O)NCB(O)O)cc1", "product": "[CH2]c1ccc(OC)cc1 + O=[C]NCB(O)O", "bond_dissociation_enthalpy_ev": 3.420}
{"substituent": "methylthio", "molecule": "CSCC(=O)NCB(O)O", "product": "[CH2]SC + O=[C]NCB(O)O", "bond_dissociation_enthalpy_ev": 3.632}
{"substituent": "oxiranyl", "molecule": "O=C(CC1CO1)NCB(O)O", "product": "O=[C]NCB(O)O + [CH2]C1CO1", "bond_dissociation_enthalpy_ev": 3.759}
{"substituent": "acetoxy", "molecule": "CC(=O)OCC(=O)NCB(O)O", "product": "[CH2]OC(C)=O + O=[C]NCB(O)O", "bond_dissociation_enthalpy_ev": 3.807}
{"substituent": "H", "molecule": "CC(=O)NCB(O)O", "product": "[CH3] + O=[C]NCB(O)O", "bond_dissociation_enthalpy_ev": 3.927}
{"substituent": "propargyl", "molecule": "C#CCCC(=O)NCB(O)O", "product": "C#CC[CH2] + O=[C]NCB(O)O", "bond_dissociation_enthalpy_ev": 3.935}